Bonds broken and formed, calculated (gas phase, 298.15 K, bond dissociation enthalpies in kJ/mol, ±3 kJ/mol)

COC(Cc1cccs1)=NCCc1ccccc1 + hydrogen chloride (Cl) → COC(Cc1ccc(Cl)s1)=NCCc1ccccc1 + hydrogen ([H][H]): ΔH 74 kJ/mol
  broken: C-H in COC(Cc1cccs1)=NCCc1ccccc1 491, Cl-H in hydrogen chloride (Cl) 431
  formed: C-Cl in COC(Cc1ccc(Cl)s1)=NCCc1ccccc1 413, H-H in hydrogen ([H][H]) 435

Cc1cccc(C(=O)Cc2ccccc2)c1 + bromine (BrBr) → Cc1cccc(Br)c1 + O=C(Br)Cc1ccccc1: ΔH -32 kJ/mol
  broken: C-C in Cc1cccc(C(=O)Cc2ccccc2)c1 411, Br-Br in bromine (BrBr) 192
  formed: C-Br in Cc1cccc(Br)c1 344, C-Br in O=C(Br)Cc1ccccc1 291